Computed bond lengths and angles of C(=C/[C@H]1CCCCCS1)/[C@@H]1Cc2occc2N1 (gas phase, atoms numbered as in the SMILES, hydrogens last)

| bond | length (Å) |
| --- | --- |
| C1=C2 | 1.338 |
| C2-C3 | 1.498 |
| C3-C4 | 1.531 |
| C4-C5 | 1.526 |
| C5-C6 | 1.530 |
| C6-C7 | 1.532 |
| C7-C8 | 1.526 |
| C8-S9 | 1.815 |
| C1-C10 | 1.508 |
| C10-C11 | 1.581 |
| C11-C12 | 1.483 |
| C12:O13 | 1.358 |
| O13:C14 | 1.369 |
| C14:C15 | 1.364 |
| C15:C16 | 1.430 |
| C16-N17 | 1.409 |
| S9-C3 | 1.828 |
| N17-C10 | 1.510 |
| C16:C12 | 1.345 |

| angle | value (degrees) |
| --- | --- |
| C2-C1-C10 | 125.2 |
| C1-C2-C3 | 125.5 |
| C2-C3-C4 | 111.5 |
| C2-C3-S9 | 107.2 |
| C4-C3-S9 | 111.4 |
| C3-C4-C5 | 114.8 |
| C4-C5-C6 | 117.1 |
| C5-C6-C7 | 113.7 |
| C6-C7-C8 | 115.8 |
| C7-C8-S9 | 115.9 |
| C8-S9-C3 | 102.0 |
| C1-C10-C11 | 113.8 |
| C1-C10-N17 | 112.0 |
| C11-C10-N17 | 108.5 |